Electron affinities of radicals, calculated (isolated molecules, 298.15 K, machine-learned potential, ±0.6 kcal/mol)

| radical | anion | electron affinity (kcal/mol) |
| --- | --- | --- |
| CC(=O)NC1CCC(C[NH])CC1N(C)C | CC(=O)NC1CCC(C[NH-])CC1N(C)C | 22.5 |
| CC(=O)NC1CCC(C[NH])C(F)C1 | CC(=O)NC1CCC(C[NH-])C(F)C1 | 24.9 |
| CC(=O)NC1CCC(C[NH])C(C2CC2)C1 | CC(=O)NC1CCC(C[NH-])C(C2CC2)C1 | 25.4 |
| [CH2]C(=O)NC1CCC(CN)CC1N(C)C | [CH2-]C(=O)NC1CCC(CN)CC1N(C)C | 35.5 |
| [CH2]C(=O)NC1CCC(C2CC2)CC1N | [CH2-]C(=O)NC1CCC(C2CC2)CC1N | 35.6 |
| CC(=O)NC1CCC(C2CC2)CC1[NH] | CC(=O)NC1CCC(C2CC2)CC1[NH-] | 36.0 |
| [CH2]C(=O)NC1CCC(CN)C(C2CC2)C1 | [CH2-]C(=O)NC1CCC(CN)C(C2CC2)C1 | 36.1 |
| [CH2]C(=O)NC1CCC(N(C)C)C(C(C)C)C1 | [CH2-]C(=O)NC1CCC(N(C)C)C(C(C)C)C1 | 37.1 |
| CC(=O)NC1CCC(CO)CC1[NH] | CC(=O)NC1CCC(CO)CC1[NH-] | 37.1 |
| [CH2]C(=O)NC1CCC(CO)CC1N | [CH2-]C(=O)NC1CCC(CO)CC1N | 38.4 |
| [CH2]C(=O)NC1CCC(S)C(C2CC2)C1 | [CH2-]C(=O)NC1CCC(S)C(C2CC2)C1 | 39.1 |
| [CH2]C(=O)NC1CCC(CN)C(F)C1 | [CH2-]C(=O)NC1CCC(CN)C(F)C1 | 40.9 |
| [CH2]C(=O)NC1CCC(C=O)CC1CN | [CH2-]C(=O)NC1CCC(C=O)CC1CN | 42.3 |
| CC(=O)NC1CC[C](C=O)CC1CN | CC(=O)NC1CC[C-](C=O)CC1CN | 42.3 |
| [CH2]C(=O)NC1CCC([N+](=O)[O-])CC1C(C)C | [CH2-]C(=O)NC1CCC([N+](=O)[O-])CC1C(C)C | 45.0 |
| [CH2]C(=O)NC1CCC(C(=O)O)C(S(C)(=O)=O)C1 | [CH2-]C(=O)NC1CCC(C(=O)O)C(S(C)(=O)=O)C1 | 47.2 |
| CC(=O)NC1CCC(O)C[C]1C(N)=O | CC(=O)NC1CCC(O)C[C-]1C(N)=O | 48.0 |
| [CH2]C(=O)NC1CC(S(C)(=O)=O)CCC1C=O | [CH2-]C(=O)NC1CC(S(C)(=O)=O)CCC1C=O | 50.7 |
| CC(=O)NC1CCC(C[O])CC1N | CC(=O)NC1CCC(C[O-])CC1N | 51.0 |
| CC(=O)NC1C[C](S(C)(=O)=O)CCC1C=O | CC(=O)NC1C[C-](S(C)(=O)=O)CCC1C=O | 52.4 |
| [CH2]C(=O)NC1CCC(O)CC1C(N)=O | [CH2-]C(=O)NC1CCC(O)CC1C(N)=O | 52.7 |
| CC(=O)NC1CC(S(C)(=O)=O)CC[C]1C=O | CC(=O)NC1CC(S(C)(=O)=O)CC[C-]1C=O | 55.6 |
| CC(=O)NC1CCC([S])C(C2CC2)C1 | CC(=O)NC1CCC([S-])C(C2CC2)C1 | 58.6 |
| CC(=O)NC1CC[C](C(=O)O)C(S(C)(=O)=O)C1 | CC(=O)NC1CC[C-](C(=O)O)C(S(C)(=O)=O)C1 | 59.0 |
| CC(=O)[N]C1CCC(CN)CC1N(C)C | CC(=O)[N-]C1CCC(CN)CC1N(C)C | 60.2 |
| [CH2]S(=O)(=O)C1CCC(C=O)C(NC(C)=O)C1 | [CH2-]S(=O)(=O)C1CCC(C=O)C(NC(C)=O)C1 | 62.1 |
| [CH2]S(=O)(=O)C1CC(NC(C)=O)CCC1C(=O)O | [CH2-]S(=O)(=O)C1CC(NC(C)=O)CCC1C(=O)O | 63.1 |
| CC(=O)[N]C1CCC(CN)C(C2CC2)C1 | CC(=O)[N-]C1CCC(CN)C(C2CC2)C1 | 63.7 |
| CC(=O)[N]C1CCC(N(C)C)C(C(C)C)C1 | CC(=O)[N-]C1CCC(N(C)C)C(C(C)C)C1 | 63.9 |
| CC(=O)[N]C1CCC(C2CC2)CC1N | CC(=O)[N-]C1CCC(C2CC2)CC1N | 65.7 |
| CC(=O)[N]C1CCC(S)C(C2CC2)C1 | CC(=O)[N-]C1CCC(S)C(C2CC2)C1 | 66.3 |
| CC(=O)[N]C1CCC(CN)C(F)C1 | CC(=O)[N-]C1CCC(CN)C(F)C1 | 66.7 |
| CC(=O)[N]C1CCC(CO)CC1N | CC(=O)[N-]C1CCC(CO)CC1N | 68.6 |
| CC(=O)[N]C1CCC(C=O)CC1CN | CC(=O)[N-]C1CCC(C=O)CC1CN | 70.8 |
| CC(=O)[N]C1CCC([N+](=O)[O-])CC1C(C)C | CC(=O)[N-]C1CCC([N+](=O)[O-])CC1C(C)C | 72.3 |
| CC(=O)[N]C1CCC(O)CC1C(N)=O | CC(=O)[N-]C1CCC(O)CC1C(N)=O | 79.9 |
| CC(=O)[N]C1CC(S(C)(=O)=O)CCC1C=O | CC(=O)[N-]C1CC(S(C)(=O)=O)CCC1C=O | 80.8 |
| CC(=O)NC1CCC(O)CC1C([NH])=O | CC(=O)NC1CCC(O)CC1C([NH-])=O | 81.4 |
| CC(=O)[N]C1CCC(C(=O)O)C(S(C)(=O)=O)C1 | CC(=O)[N-]C1CCC(C(=O)O)C(S(C)(=O)=O)C1 | 82.8 |
| CC(=O)NC1CCC(C([O])=O)C(S(C)(=O)=O)C1 | CC(=O)NC1CCC(C(=O)[O-])C(S(C)(=O)=O)C1 | 97.4 |